## Vibrations, computed (isolated molecules, harmonic)

### C#Cc1nnc(/C=N/O/C=N/O)s1, C6H4N4O2S

Frequencies (harmonic, cm-1): 34, 50, 62, 79, 129, 162, 188, 198, 280, 311, 321, 353, 363, 467, 469, 512, 569, 598, 628, 634, 657, 681, 693, 738, 837, 928, 954, 984, 1046, 1115, 1178, 1200, 1274, 1278, 1335, 1433, 1437, 1484, 1656, 1725, 2179, 3173, 3194, 3459, 3854
Zero-point energy: 268.5 kJ/mol
Entropy at 298.15 K (vibrations below 60 cm^-1 counted as 60): 474.6 J/(mol K)
Rotational constants (GHz): 2.677, 0.238, 0.219

### C#Cc1nnc(/C=N\O/C=N\O)s1, C6H4N4O2S

Frequencies (harmonic, cm-1): 46, 61, 61, 101, 120, 122, 197, 226, 304, 350, 395, 396, 470, 493, 536, 561, 619, 643, 648, 658, 680, 687, 704, 778, 852, 874, 920, 929, 997, 1130, 1187, 1188, 1286, 1301, 1317, 1394, 1404, 1440, 1671, 1736, 2178, 3212, 3252, 3460, 3845
Zero-point energy: 271.7 kJ/mol
Entropy at 298.15 K (vibrations below 60 cm^-1 counted as 60): 465.3 J/(mol K)
Rotational constants (GHz): 1.277, 0.452, 0.334

### FCCOCC1CC1, C6H11FO

Frequencies (harmonic, cm-1): 46, 59, 121, 126, 182, 283, 307, 389, 458, 538, 780, 823, 847, 895, 909, 934, 963, 1040, 1054, 1076, 1090, 1110, 1135, 1151, 1181, 1202, 1210, 1228, 1268, 1294, 1313, 1371, 1408, 1438, 1472, 1476, 1502, 1504, 1518, 1526, 2968, 2978, 3005, 3022, 3065, 3124, 3145, 3152, 3176, 3232, 3246
Zero-point energy: 432.7 kJ/mol
Entropy at 298.15 K (vibrations below 60 cm^-1 counted as 60): 391.9 J/(mol K)
Rotational constants (GHz): 5.544, 0.805, 0.743

### O=C(/C=C\CS)CC(F)(F)F, C6H7F3OS

Frequencies (harmonic, cm-1): 28, 29, 54, 87, 118, 210, 224, 293, 298, 341, 374, 408, 449, 537, 542, 596, 668, 689, 756, 776, 842, 859, 876, 954, 989, 1009, 1062, 1078, 1186, 1208, 1216, 1271, 1277, 1291, 1311, 1373, 1447, 1469, 1479, 1661, 1739, 2706, 3081, 3088, 3155, 3157, 3170, 3193
Zero-point energy: 326.7 kJ/mol
Entropy at 298.15 K (vibrations below 60 cm^-1 counted as 60): 450.8 J/(mol K)
Rotational constants (GHz): 2.525, 0.399, 0.382

### CNC[C@H](C)[C@H]1S[C@]1(CCO)/N=N/c1nnno1, C9H16N6O2S

Frequencies (harmonic, cm-1): 27, 33, 38, 44, 75, 80, 111, 117, 122, 159, 187, 198, 213, 240, 263, 268, 274, 292, 308, 314, 354, 364, 395, 430, 477, 544, 551, 597, 675, 687, 708, 729, 765, 785, 805, 852, 881, 899, 940, 957, 981, 982, 998, 1045, 1046, 1070, 1075, 1102, 1109, 1118, 1131, 1150, 1180, 1191, 1225, 1233, 1261, 1282, 1300, 1310, 1332, 1346, 1377, 1384, 1398, 1408, 1411, 1429, 1455, 1461, 1471, 1487, 1501, 1502, 1519, 1522, 1528, 1529, 1537, 1568, 2948, 2971, 3028, 3033, 3073, 3076, 3081, 3088, 3101, 3109, 3123, 3125, 3127, 3154, 3530, 3852
Zero-point energy: 712.6 kJ/mol
Entropy at 298.15 K (vibrations below 60 cm^-1 counted as 60): 594.5 J/(mol K)
Rotational constants (GHz): 0.555, 0.200, 0.192

### CNC[C@H](C)[C@H]1S[C@@]1(CCO)/N=N/c1nnno1, C9H16N6O2S

Frequencies (harmonic, cm-1): 29, 45, 52, 60, 76, 92, 101, 122, 133, 152, 164, 206, 212, 230, 254, 267, 272, 288, 305, 356, 365, 380, 394, 436, 461, 497, 533, 608, 684, 689, 716, 734, 772, 777, 794, 805, 879, 902, 934, 959, 980, 984, 1028, 1040, 1045, 1060, 1084, 1084, 1105, 1120, 1140, 1145, 1166, 1184, 1200, 1245, 1278, 1290, 1315, 1329, 1343, 1348, 1380, 1398, 1402, 1411, 1415, 1424, 1439, 1459, 1480, 1488, 1494, 1506, 1509, 1509, 1512, 1526, 1530, 1568, 2959, 2982, 3030, 3048, 3054, 3065, 3081, 3085, 3102, 3107, 3114, 3123, 3124, 3127, 3539, 3843
Zero-point energy: 712.3 kJ/mol
Entropy at 298.15 K (vibrations below 60 cm^-1 counted as 60): 592.8 J/(mol K)
Rotational constants (GHz): 0.453, 0.277, 0.241